# Dissociation curves of CO[C@@H](O)CCl and F (hydrogen fluoride), O···H, calculated (gas phase, molecules kept rigid in the shapes that they have in contact, zero with the same shapes far apart, ±0.4 kJ/mol)

distance (Å): energy (kJ/mol)
1.25: -2
1.45: -38
1.65: -46
1.85: -42
2.05: -35
2.35: -24
2.65: -15
3.15: -6
3.65: -2
4.65: 0
5.65: 1
7.65: 0